Bond lengths and angles (computed, isolated molecules, atoms numbered as in the SMILES, hydrogens last):

OCc1cc(Br)cc(CO[C@H]2CCC[C@H]2Cl)c1

bond: length (Å)
- O1-C2: 1.420
- C2-C3: 1.504
- C3:C4: 1.398
- C4:C5: 1.385
- C5-Br6: 1.890
- C5:C7: 1.392
- C7:C8: 1.390
- C8-C9: 1.505
- C9-O10: 1.419
- O10-C11: 1.406
- C11-C12: 1.527
- C12-C13: 1.543
- C13-C14: 1.542
- C14-C15: 1.518
- C15-Cl16: 1.800
- C8:C17: 1.395
- C17:C3: 1.388
- C15-C11: 1.537

angle: value (degrees)
- O1-C2-C3: 111.2
- C2-C3-C4: 120.3
- C2-C3-C17: 120.0
- C4-C3-C17: 119.5
- C3-C4-C5: 119.2
- C4-C5-Br6: 119.5
- C4-C5-C7: 121.5
- Br6-C5-C7: 119.0
- C5-C7-C8: 119.2
- C7-C8-C9: 121.0
- C7-C8-C17: 119.5
- C9-C8-C17: 119.3
- C8-C9-O10: 112.5
- C9-O10-C11: 114.5

OCc1cc(C#Cc2cccc3nncnc23)c[nH]1

bond: length (Å)
- O1-C2: 1.424
- C2-C3: 1.488
- C3:C4: 1.371
- C4:C5: 1.430
- C5-C6: 1.415
- C6#C7: 1.211
- C7-C8: 1.420
- C8:C9: 1.381
- C9:C10: 1.413
- C10:C11: 1.369
- C11:C12: 1.414
- C12:N13: 1.362
- N13:N14: 1.299
- N14:C15: 1.363
- C15:N16: 1.311
- N16:C17: 1.351
- C5:C18: 1.381
- C18:N19: 1.362
- N19:C3: 1.373
- C17:C8: 1.430
- C17:C12: 1.410

angle: value (degrees)
- O1-C2-C3: 112.3
- C2-C3-C4: 131.6
- C2-C3-N19: 120.8
- C4-C3-N19: 107.6
- C3-C4-C5: 107.4
- C4-C5-C6: 127.5
- C4-C5-C18: 106.9
- C6-C5-C18: 125.5
- C5-C6-C7: 179.1
- C6-C7-C8: 179.7
- C7-C8-C9: 121.9
- C7-C8-C17: 120.1
- C9-C8-C17: 118.0
- C8-C9-C10: 121.8

OCc1cc(C(F)(F)F)nnc1C(F)(F)F

bond: length (Å)
- O1-C2: 1.413
- C2-C3: 1.503
- C3:C4: 1.380
- C4:C5: 1.389
- C5-C6: 1.513
- C6-F7: 1.337
- C6-F8: 1.331
- C6-F9: 1.329
- C5:N10: 1.326
- N10:N11: 1.325
- N11:C12: 1.327
- C12-C13: 1.515
- C13-F14: 1.342
- C13-F15: 1.343
- C13-F16: 1.316
- C12:C3: 1.402

angle: value (degrees)
- O1-C2-C3: 107.8
- C2-C3-C4: 121.1
- C2-C3-C12: 123.6
- C4-C3-C12: 115.3
- C3-C4-C5: 117.2
- C4-C5-C6: 121.5
- C4-C5-N10: 124.7
- C6-C5-N10: 113.8
- C5-C6-F7: 110.8
- C5-C6-F8: 111.1
- C5-C6-F9: 111.4
- F7-C6-F8: 107.6
- F7-C6-F9: 107.7
- F8-C6-F9: 108.0

OCc1cc(/C=N/O)cnc1CO

bond: length (Å)
- O1-C2: 1.421
- C2-C3: 1.503
- C3:C4: 1.381
- C4:C5: 1.401
- C5-C6: 1.460
- C6=N7: 1.277
- N7-O8: 1.395
- C5:C9: 1.387
- C9:N10: 1.338
- N10:C11: 1.327
- C11-C12: 1.510
- C12-O13: 1.402
- C11:C3: 1.409

angle: value (degrees)
- O1-C2-C3: 112.6
- C2-C3-C4: 120.7
- C2-C3-C11: 121.3
- C4-C3-C11: 118.0
- C3-C4-C5: 119.9
- C4-C5-C6: 122.9
- C4-C5-C9: 117.4
- C6-C5-C9: 119.7
- C5-C6-N7: 120.3
- C6-N7-O8: 110.5
- C5-C9-N10: 123.4
- C9-N10-C11: 118.7
- N10-C11-C12: 115.6
- N10-C11-C3: 122.5

OCc1cc(/C=N\O)cnc1CO

bond: length (Å)
- O1-C2: 1.414
- C2-C3: 1.508
- C3:C4: 1.388
- C4:C5: 1.399
- C5-C6: 1.464
- C6=N7: 1.281
- N7-O8: 1.395
- C5:C9: 1.398
- C9:N10: 1.330
- N10:C11: 1.337
- C11-C12: 1.505
- C12-O13: 1.431
- C11:C3: 1.403

angle: value (degrees)
- O1-C2-C3: 112.8
- C2-C3-C4: 120.2
- C2-C3-C11: 121.5
- C4-C3-C11: 118.2
- C3-C4-C5: 119.7
- C4-C5-C6: 127.0
- C4-C5-C9: 116.9
- C6-C5-C9: 116.1
- C5-C6-N7: 132.3
- C6-N7-O8: 113.2
- C5-C9-N10: 124.4
- C9-N10-C11: 117.8
- N10-C11-C12: 115.4
- N10-C11-C3: 122.9

OCc1cc(CCc2cnccc2F)n[nH]1

bond: length (Å)
- O1-C2: 1.418
- C2-C3: 1.491
- C3:C4: 1.377
- C4:C5: 1.411
- C5-C6: 1.493
- C6-C7: 1.550
- C7-C8: 1.501
- C8:C9: 1.397
- C9:N10: 1.334
- N10:C11: 1.338
- C11:C12: 1.387
- C12:C13: 1.383
- C13-F14: 1.340
- C5:N15: 1.332
- N15:N16: 1.346
- N16:C3: 1.353
- C13:C8: 1.383

angle: value (degrees)
- O1-C2-C3: 111.2
- C2-C3-C4: 131.0
- C2-C3-N16: 122.4
- C4-C3-N16: 105.6
- C3-C4-C5: 105.4
- C4-C5-C6: 127.1
- C4-C5-N15: 111.1
- C6-C5-N15: 120.3
- C5-C6-C7: 109.2
- C6-C7-C8: 110.8
- C7-C8-C9: 121.2
- C7-C8-C13: 123.1
- C9-C8-C13: 115.1
- C8-C9-N10: 125.3